**Computed conformers (gas phase, atoms numbered as in the SMILES, hydrogens last, from a machine-learned potential, ±0.4 kJ/mol)**

**CC#C/C=C\C=N\CO**

{"conformer": "1", "shape": "C4-C5-C6-N7 180°; C6-N7-C8-O9 -129°; N7-C8-O9-H18 -45°", "energy_above_the_lowest_kj_per_mol": 0.00}
{"conformer": "2", "shape": "C4-C5-C6-N7 -179°; C6-N7-C8-O9 129°; N7-C8-O9-H18 46°", "energy_above_the_lowest_kj_per_mol": 0.00}
{"conformer": "3", "shape": "C4-C5-C6-N7 -180°; C6-N7-C8-O9 129°; N7-C8-O9-H18 45°", "energy_above_the_lowest_kj_per_mol": 0.01}
{"conformer": "4", "shape": "C4-C5-C6-N7 -180°; C6-N7-C8-O9 0°; N7-C8-O9-H18 180°", "energy_above_the_lowest_kj_per_mol": 1.97}
{"conformer": "5", "shape": "C4-C5-C6-N7 -180°; C6-N7-C8-O9 0°; N7-C8-O9-H18 180°", "energy_above_the_lowest_kj_per_mol": 2.01}

**C=C(C#CC)/C=C\C#CC**

{"conformer": "1", "shape": "C1-C2-C6-C7 -179°", "energy_above_the_lowest_kj_per_mol": 0.00}
{"conformer": "2", "shape": "C1-C2-C6-C7 26°", "energy_above_the_lowest_kj_per_mol": 2.90}
{"conformer": "3", "shape": "C1-C2-C6-C7 -23°", "energy_above_the_lowest_kj_per_mol": 3.00}